**Bond lengths and angles (computed, isolated molecules, atoms numbered as in the SMILES, hydrogens last)**

**COC(=O)c1cc(O[C@H]2CC[C@H]2C(C)=O)nnn1**

bond: length (Å)
C1-O2: 1.435
O2-C3: 1.324
C3=O4: 1.206
C3-C5: 1.502
C5:C6: 1.369
C6:C7: 1.394
C7-O8: 1.331
O8-C9: 1.432
C9-C10: 1.522
C10-C11: 1.547
C11-C12: 1.547
C12-C13: 1.516
C13-C14: 1.505
C13=O15: 1.212
C7:N16: 1.326
N16:N17: 1.336
N17:N18: 1.305
N18:C5: 1.349
C12-C9: 1.553
C1-H19: 1.086
C1-H20: 1.087
C1-H21: 1.083
C6-H22: 1.079
C9-H23: 1.087
C10-H24: 1.087
C10-H25: 1.086
C11-H26: 1.085
C11-H27: 1.087
C12-H28: 1.088
C14-H29: 1.085
C14-H30: 1.089
C14-H31: 1.092

angle: value (degrees)
C1-O2-C3: 114.2
O2-C3-O4: 125.2
O2-C3-C5: 113.0
O4-C3-C5: 121.8
C3-C5-C6: 118.6
C3-C5-N18: 118.5
C6-C5-N18: 122.9
C5-C6-C7: 114.4
C6-C7-O8: 118.4
C6-C7-N16: 122.1
O8-C7-N16: 119.6
C7-O8-C9: 117.4
O8-C9-C10: 113.6
O8-C9-C12: 119.2

**COC(=O)c1cc(O[C@H]2CC[C@@H]2C(C)=O)nnn1**

bond: length (Å)
C1-O2: 1.435
O2-C3: 1.324
C3=O4: 1.206
C3-C5: 1.501
C5:C6: 1.369
C6:C7: 1.395
C7-O8: 1.328
O8-C9: 1.433
C9-C10: 1.524
C10-C11: 1.544
C11-C12: 1.554
C12-C13: 1.513
C13-C14: 1.501
C13=O15: 1.212
C7:N16: 1.326
N16:N17: 1.335
N17:N18: 1.304
N18:C5: 1.350
C12-C9: 1.542
C1-H19: 1.083
C1-H20: 1.086
C1-H21: 1.086
C6-H22: 1.079
C9-H23: 1.089
C10-H24: 1.086
C10-H25: 1.088
C11-H26: 1.087
C11-H27: 1.086
C12-H28: 1.090
C14-H29: 1.091
C14-H30: 1.085
C14-H31: 1.089

angle: value (degrees)
C1-O2-C3: 114.2
O2-C3-O4: 125.2
O2-C3-C5: 113.0
O4-C3-C5: 121.8
C3-C5-C6: 118.6
C3-C5-N18: 118.4
C6-C5-N18: 122.9
C5-C6-C7: 114.4
C6-C7-O8: 118.7
C6-C7-N16: 122.0
O8-C7-N16: 119.4
C7-O8-C9: 117.3
O8-C9-C10: 112.2
O8-C9-C12: 118.6